Deprotonation enthalpies (calculated, gas phase, 298.15 K, from a machine-learned potential, ±2 kJ/mol)

CS(=O)(=O)c1cnc(C(F)(F)F)cn1:

{"ion_formed": "[CH2-]S(=O)(=O)c1cnc(C(F)(F)F)cn1", "atom": "C", "deprotonation_enthalpy_kj_per_mol": 1464.9}

CS(=O)(=O)c1cnc(Cl)cn1:

{"ion_formed": "[CH2-]S(=O)(=O)c1cnc(Cl)cn1", "atom": "C", "deprotonation_enthalpy_kj_per_mol": 1480.2}

CS(=O)(=O)c1cnc(N)cn1:

{"ion_formed": "CS(=O)(=O)c1cnc([NH-])cn1", "atom": "N", "deprotonation_enthalpy_kj_per_mol": 1412.1}
{"ion_formed": "[CH2-]S(=O)(=O)c1cnc(N)cn1", "atom": "C", "deprotonation_enthalpy_kj_per_mol": 1518.7}

CS(=O)(=O)c1cnc(S(C)(=O)=O)cn1:

{"ion_formed": "[CH2-]S(=O)(=O)c1cnc(S(C)(=O)=O)cn1", "atom": "C", "deprotonation_enthalpy_kj_per_mol": 1457.5}

CS(=O)(=O)c1cnc(S)cn1:

{"ion_formed": "CS(=O)(=O)c1cnc([S-])cn1", "atom": "S", "deprotonation_enthalpy_kj_per_mol": 1335.5}
{"ion_formed": "[CH2-]S(=O)(=O)c1cnc(S)cn1", "atom": "C", "deprotonation_enthalpy_kj_per_mol": 1493.4}

CS(=O)(=O)c1cnc([N+](=O)[O-])cn1:

{"ion_formed": "[CH2-]S(=O)(=O)c1cnc([N+](=O)[O-])cn1", "atom": "C", "deprotonation_enthalpy_kj_per_mol": 1446.6}

CSc1cnc(C(=O)O)cn1:

{"ion_formed": "CSc1cnc(C(=O)[O-])cn1", "atom": "O", "deprotonation_enthalpy_kj_per_mol": 1416.5}

CSc1cnc(C(N)=O)cn1:

{"ion_formed": "CSc1cnc(C([NH-])=O)cn1", "atom": "N", "deprotonation_enthalpy_kj_per_mol": 1492.2}